**Bond dissociation enthalpies, computed (gas phase, 298.15 K, some bonds left out, from a machine-learned potential, ±2 kJ/mol)**

Nc1ccc(Cc2ccccc2)cc1

bond: radicals formed, bond dissociation enthalpy (kJ/mol)
C-H: Nc1[c]cc(Cc2ccccc2)cc1 + [H] (hydrogen atom), 472.6
C-H: Nc1ccc(Cc2cc[c]cc2)cc1 + [H] (hydrogen atom), 472.1
C-H: Nc1ccc(Cc2[c]cccc2)cc1 + [H] (hydrogen atom), 470.9
C-H: Nc1c[c]c(Cc2ccccc2)cc1 + [H] (hydrogen atom), 470.6
C-H: Nc1ccc(Cc2c[c]ccc2)cc1 + [H] (hydrogen atom), 470.0
C-N: [NH2] (amino radical) + [c]1ccc(Cc2ccccc2)cc1, 434.8
C-C: Nc1cc[c]cc1 + [CH2]c1ccccc1 (benzyl radical), 381.4
N-H: [NH]c1ccc(Cc2ccccc2)cc1 + [H] (hydrogen atom), 376.3
C-C: [CH2]c1ccc(N)cc1 + [c]1ccccc1 (phenyl radical), 374.2
C-H: Nc1ccc([CH]c2ccccc2)cc1 + [H] (hydrogen atom), 343.3

FCc1ccncc1

C-H: FCc1[c]cncc1 + [H] (hydrogen atom), 473.2
C-H: FCc1c[c]ncc1 + [H] (hydrogen atom), 449.5
C-C: [CH2]F + [c]1ccncc1, 430.0
C-F: [F] (fluorine atom) + [CH2]c1ccncc1, 416.4
C-H: F[CH]c1ccncc1 + [H] (hydrogen atom), 367.0

O=CCC(=O)C=CO

C-O: [CH]=CC(=O)CC=O + [OH] (hydroxyl radical), 500.3
C-H: O=CCC(=O)[C]=CO + [H] (hydrogen atom), 490.1
C-C: O=[C]CC=O + [CH]=CO, 452.6
O-H: [O]C=CC(=O)CC=O + [H] (hydrogen atom), 394.0
C-H: O=[C]CC(=O)C=CO + [H] (hydrogen atom), 375.7
C-H: O=C[CH]C(=O)C=CO + [H] (hydrogen atom), 373.7
C-C: [CH2]C=O + O=[C]C=CO, 332.3
C-C: [CH]=O (formyl radical) + [CH2]C(=O)C=CO, 316.8

O=CCCCCCC(F)(F)F

C-F: O=CCCCCC[C](F)F + [F] (fluorine atom), 535.3
C-H: O=CCCCC[CH]C(F)(F)F + [H] (hydrogen atom), 427.6
C-C: [CH2]CCCCC=O + F[C](F)F, 426.7
C-H: O=CCC[CH]CCC(F)(F)F + [H] (hydrogen atom), 416.0
C-H: O=CC[CH]CCCC(F)(F)F + [H] (hydrogen atom), 415.4
C-H: O=CCCC[CH]CC(F)(F)F + [H] (hydrogen atom), 414.4
C-C: [CH2]CCCC=O + [CH2]C(F)(F)F, 390.3
C-H: O=C[CH]CCCCC(F)(F)F + [H] (hydrogen atom), 380.4
C-C: [CH2]CCC=O + [CH2]CC(F)(F)F, 377.2
C-H: O=[C]CCCCCC(F)(F)F + [H] (hydrogen atom), 374.1
C-C: [CH2]CC=O + [CH2]CCC(F)(F)F, 373.5
C-C: [CH]=O (formyl radical) + [CH2]CCCCC(F)(F)F, 350.6
C-C: [CH2]C=O + [CH2]CCCC(F)(F)F, 346.0

NC1CC([N+](=O)[O-])CCC1=O

N-H: [NH]C1CC([N+](=O)[O-])CCC1=O + [H] (hydrogen atom), 421.5
C-H: NC1[CH]C([N+](=O)[O-])CCC1=O + [H] (hydrogen atom), 414.2
C-H: NC1CC([N+](=O)[O-])[CH]CC1=O + [H] (hydrogen atom), 413.0
C-H: NC1C[C]([N+](=O)[O-])CCC1=O + [H] (hydrogen atom), 398.0
C-H: NC1CC([N+](=O)[O-])C[CH]C1=O + [H] (hydrogen atom), 387.7
C-N: [NH2] (amino radical) + O=C1[CH]CC([N+](=O)[O-])CC1, 331.4
C-H: N[C]1CC([N+](=O)[O-])CCC1=O + [H] (hydrogen atom), 311.6
C-N: NC1C[CH]CCC1=O + O=[N+][O-], 255.4

CC(=O)ON1CCCC1=O

C-H: CC(=O)ON1C[CH]CC1=O + [H] (hydrogen atom), 414.6
C-H: [CH2]C(=O)ON1CCCC1=O + [H] (hydrogen atom), 414.3
C-C: [CH3] (methyl radical) + O=[C]ON1CCCC1=O, 401.7
C-H: CC(=O)ON1[CH]CCC1=O + [H] (hydrogen atom), 399.9
C-H: CC(=O)ON1CC[CH]C1=O + [H] (hydrogen atom), 399.4
C-O: C[C]=O (acetyl radical) + [O]N1CCCC1=O, 294.9
N-O: CC([O])=O + O=C1CCC[N]1, 251.6

COCOCCN

N-H: COCOCC[NH] + [H] (hydrogen atom), 421.5
C-H: [CH2]OCOCCN + [H] (hydrogen atom), 411.3
C-H: CO[CH]OCCN + [H] (hydrogen atom), 407.1
C-H: COCO[CH]CN + [H] (hydrogen atom), 404.0
C-H: COCOC[CH]N + [H] (hydrogen atom), 382.6
C-O: [CH2]OC + NCC[O], 372.5
C-O: C[O] (methoxy radical) + [CH2]OCCN, 372.1
C-N: [CH2]COCOC + [NH2] (amino radical), 364.6
C-O: COC[O] + [CH2]CN, 362.1
C-O: [CH3] (methyl radical) + NCCOC[O], 348.1
C-C: [CH2]OCOC + [CH2]N, 339.4

CS(=O)(=O)CNC(=O)c1cccc(C2CC2)c1

C-C: CS(=O)(=O)CNC(=O)c1c[c]ccc1 + [CH]1CC1, 475.0
C-H: CS(=O)(=O)CNC(=O)c1c[c]cc(C2CC2)c1 + [H] (hydrogen atom), 472.9
C-H: CS(=O)(=O)CNC(=O)c1cc[c]c(C2CC2)c1 + [H] (hydrogen atom), 471.0
C-H: CS(=O)(=O)CNC(=O)c1[c]c(C2CC2)ccc1 + [H] (hydrogen atom), 469.8
C-H: CS(=O)(=O)CNC(=O)c1[c]ccc(C2CC2)c1 + [H] (hydrogen atom), 466.3
N-H: CS(=O)(=O)C[N]C(=O)c1cccc(C2CC2)c1 + [H] (hydrogen atom), 455.5
C-H: CS(=O)(=O)CNC(=O)c1cccc(C2[CH]C2)c1 + [H] (hydrogen atom), 453.4
C-H: [CH2]S(=O)(=O)CNC(=O)c1cccc(C2CC2)c1 + [H] (hydrogen atom), 436.0
C-C: CS(=O)(=O)CN[C]=O + [c]1cccc(C2CC2)c1, 434.3
C-N: [CH2]S(C)(=O)=O + [NH]C(=O)c1cccc(C2CC2)c1, 412.1
C-N: CS(=O)(=O)C[NH] + O=[C]c1cccc(C2CC2)c1, 410.2
C-H: CS(=O)(=O)CNC(=O)c1cccc([C]2CC2)c1 + [H] (hydrogen atom), 410.1
C-H: CS(=O)(=O)[CH]NC(=O)c1cccc(C2CC2)c1 + [H] (hydrogen atom), 389.0
C-S: [CH3] (methyl radical) + O=C(NC[S](=O)=O)c1cccc(C2CC2)c1, 301.1
C-S: C[S](=O)=O + [CH2]NC(=O)c1cccc(C2CC2)c1, 276.2